Conformers, computed (gas phase, atoms numbered as in the SMILES, hydrogens last, ±0.1 kcal/mol)

**OCNc1cccnc1**

| conformer | shape | relative energy (kcal/mol) |
| --- | --- | --- |
| 1 | H10-O1-C2-N3 63°; O1-C2-N3-C4 -67°; C2-N3-C4-C5 -24° | 0.00 |
| 2 | H10-O1-C2-N3 49°; O1-C2-N3-C4 82°; C2-N3-C4-C5 160° | 0.57 |
| 3 | H10-O1-C2-N3 179°; O1-C2-N3-C4 -67°; C2-N3-C4-C5 -10° | 1.46 |
| 4 | H10-O1-C2-N3 174°; O1-C2-N3-C4 -66°; C2-N3-C4-C5 169° | 1.80 |
| 5 | H10-O1-C2-N3 61°; O1-C2-N3-C4 -180°; C2-N3-C4-C5 19° | 2.00 |

**NCc1ncncc1[N+](=O)[O-]**

| conformer | shape | relative energy (kcal/mol) |
| --- | --- | --- |
| 1 | H12-N1-C2-C3 -56°; N1-C2-C3-N4 90°; C7-C8-N9-O10 -148° | 0.00 |
| 2 | H12-N1-C2-C3 65°; N1-C2-C3-N4 16°; C7-C8-N9-O10 -24° | 0.34 |